Computed electron affinities of radicals (isolated molecules, 298.15 K, machine-learned potential, ±0.5 kcal/mol):

radical: anion; electron affinity (kcal/mol)
- [C]#Cc1csc(SC)n1: [C-]#Cc1csc(SC)n1; 75.0
- [C]#Cc1csc([N+](=O)[O-])n1: [C-]#Cc1csc([N+](=O)[O-])n1; 87.4